Computed reaction energies (gas phase, 298.15 K, ±0.7 kcal/mol):

{"reaction": "CCC(C)N + methane (C) ⇌ ethane (CC) + CCCN", "type": "exchange of groups with methane", "heat_of_reaction_kcal_per_mol": 5.9, "delta_g_kcal_per_mol": 4.7}
{"reaction": "CCC(C)N + chlorine (ClCl) ⇌ CC(N)CCCl + hydrogen chloride (Cl)", "type": "chlorination of a saturated carbon", "heat_of_reaction_kcal_per_mol": -29.4, "delta_g_kcal_per_mol": -29.0}
{"reaction": "CC(=O)Oc1cccc(Cl)c1 + chlorine (ClCl) ⇌ O=C(CCl)Oc1cccc(Cl)c1 + hydrogen chloride (Cl)", "type": "chlorination of a saturated carbon", "heat_of_reaction_kcal_per_mol": -22.6, "delta_g_kcal_per_mol": -21.6}
{"reaction": "CC(=O)Oc1cccc(Cl)c1 + chlorine (ClCl) ⇌ CC(=O)Oc1cc(Cl)ccc1Cl + hydrogen chloride (Cl)", "type": "chlorination of the aromatic ring", "heat_of_reaction_kcal_per_mol": -27.9, "delta_g_kcal_per_mol": -27.2}
{"reaction": "CC(=O)NCC=CCC(C)C + methane (C) ⇌ isobutane (CC(C)C) + CC=CCNC(C)=O", "type": "exchange of groups with methane", "heat_of_reaction_kcal_per_mol": 2.6, "delta_g_kcal_per_mol": 0.8}
{"reaction": "CC(=O)NCC=CCC(C)C + hydrogen bromide (Br) ⇌ CC(=O)NCCC(Br)CC(C)C", "type": "addition of hydrogen bromide to the C=C bond", "heat_of_reaction_kcal_per_mol": -18.3, "delta_g_kcal_per_mol": -6.7}
{"reaction": "Cc1ccnc(C(C)C)c1 + chlorine (ClCl) ⇌ CC(C)c1cc(CCl)ccn1 + hydrogen chloride (Cl)", "type": "chlorination of a saturated carbon", "heat_of_reaction_kcal_per_mol": -26.1, "delta_g_kcal_per_mol": -25.1}
{"reaction": "Cc1ccnc(C(C)C)c1 + nitric acid (O[N+](=O)[O-]) ⇌ Cc1ccnc(C(C)C)c1[N+](=O)[O-] + water (O)", "type": "nitration of the aromatic ring with nitric acid", "heat_of_reaction_kcal_per_mol": -26.3, "delta_g_kcal_per_mol": -24.4}
{"reaction": "NC(CCO)C[N+](=O)[O-] ⇌ C=CC(N)C[N+](=O)[O-] + water (O)", "type": "loss of water", "heat_of_reaction_kcal_per_mol": 9.5, "delta_g_kcal_per_mol": -2.0}
{"reaction": "NC(CCO)C[N+](=O)[O-] + methane (C) ⇌ CC(N)CCO + nitromethane (C[N+](=O)[O-])", "type": "exchange of groups with methane", "heat_of_reaction_kcal_per_mol": 2.1, "delta_g_kcal_per_mol": -0.6}
{"reaction": "FC(F)(F)C1CCCC(C(F)(F)F)C1 + methane (C) ⇌ CC1CCCC(C(F)(F)F)C1 + fluoroform (FC(F)F)", "type": "exchange of groups with methane", "heat_of_reaction_kcal_per_mol": 8.7, "delta_g_kcal_per_mol": 6.8}
{"reaction": "FC(F)(F)C1CCCC(C(F)(F)F)C1 + chlorine (ClCl) ⇌ FC(F)(F)C1CCCC(Cl)(C(F)(F)F)C1 + hydrogen chloride (Cl)", "type": "chlorination of a saturated carbon", "heat_of_reaction_kcal_per_mol": -27.6, "delta_g_kcal_per_mol": -26.5}